Computed positions (Å), relaxed molecules. Atoms in the order of the SMILES, hydrogens last

# O=C(/C=C/[N+](=O)[O-])OCCO

O1: at (1.534, 1.121, -0.039)
C2: at (0.637, 0.353, 0.193)
C3: at (0.603, -0.595, 1.334)
C4: at (1.622, -0.616, 2.184)
N5: at (1.617, -1.530, 3.319)
O6: at (0.663, -2.277, 3.468)
O7: at (2.596, -1.470, 4.049)
O8: at (-0.474, 0.238, -0.544)
C9: at (-0.539, 1.115, -1.688)
C10: at (-1.865, 0.847, -2.349)
O11: at (-1.952, -0.469, -2.854)
H12: at (-0.244, -1.249, 1.464)
H13: at (2.503, 0.002, 2.129)
H14: at (0.291, 0.885, -2.353)
H15: at (-0.455, 2.147, -1.352)
H16: at (-1.973, 1.516, -3.202)
H17: at (-2.676, 1.057, -1.647)
H18: at (-1.886, -1.072, -2.111)

# CC(=O)N/C=N/C(=O)CC#N

C1: at (2.422, 1.937, -1.957)
C2: at (1.224, 1.032, -1.921)
O3: at (0.501, 0.812, -2.861)
N4: at (1.001, 0.441, -0.676)
C5: at (-0.055, -0.379, -0.422)
N6: at (-0.244, -0.830, 0.761)
C7: at (-1.327, -1.709, 0.895)
O8: at (-1.687, -2.509, 0.067)
C9: at (-1.981, -1.632, 2.267)
C10: at (-2.243, -0.256, 2.679)
N11: at (-2.467, 0.835, 2.989)
H12: at (3.322, 1.383, -1.691)
H13: at (2.524, 2.344, -2.956)
H14: at (2.300, 2.747, -1.239)
H15: at (1.604, 0.659, 0.102)
H16: at (-0.694, -0.587, -1.275)
H17: at (-2.904, -2.204, 2.252)
H18: at (-1.297, -2.085, 2.987)

# Cc1ccc([C@@H](F)Cl)cc1

C1: at (2.278, 1.823, -0.219)
C2: at (1.112, 0.878, -0.139)
C3: at (-0.057, 1.122, -0.851)
C4: at (-1.144, 0.258, -0.757)
C5: at (-1.073, -0.862, 0.059)
C6: at (-2.245, -1.779, 0.160)
F7: at (-1.852, -3.086, 0.085)
Cl8: at (-3.101, -1.570, 1.714)
C9: at (0.092, -1.120, 0.778)
C10: at (1.172, -0.258, 0.672)
H11: at (2.256, 2.395, -1.145)
H12: at (2.257, 2.530, 0.611)
H13: at (3.223, 1.285, -0.170)
H14: at (-0.120, 1.991, -1.494)
H15: at (-2.044, 0.458, -1.324)
H16: at (-2.981, -1.599, -0.617)
H17: at (0.150, -1.996, 1.410)
H18: at (2.078, -0.469, 1.226)

# CCCC(=O)OC(C)=O

C1: at (0.136, 2.065, -1.505)
C2: at (-1.238, 1.527, -1.132)
C3: at (-1.226, 0.029, -0.871)
C4: at (-0.499, -0.341, 0.392)
O5: at (-0.154, 0.412, 1.259)
O6: at (-0.329, -1.696, 0.453)
C7: at (0.463, -2.291, 1.442)
C8: at (1.733, -1.589, 1.813)
O9: at (0.113, -3.351, 1.855)
H10: at (0.096, 3.133, -1.709)
H11: at (0.848, 1.907, -0.697)
H12: at (0.515, 1.568, -2.399)
H13: at (-1.610, 2.040, -0.244)
H14: at (-1.944, 1.727, -1.937)
H15: at (-2.238, -0.367, -0.765)
H16: at (-0.772, -0.520, -1.695)
H17: at (1.521, -0.849, 2.580)
H18: at (2.163, -1.071, 0.961)
H19: at (2.421, -2.334, 2.200)